## Computed conformers of CC[P@](CCSC)NCc1nnc(OCC#N)[nH]1 (gas phase, atoms numbered as in the SMILES, hydrogens last, ±0.1 kcal/mol)

conformer: shape | ΔE (kcal/mol)
1: C1-C2-P3-C4 176°; C2-P3-C4-C5 -177°; P3-C4-C5-S6 171°; C4-C5-S6-C7 64°; C2-P3-N8-C9 29° | 0.00
2: C1-C2-P3-C4 57°; C2-P3-C4-C5 170°; P3-C4-C5-S6 80°; C4-C5-S6-C7 172°; C2-P3-N8-C9 -98° | 0.13
3: C1-C2-P3-C4 174°; C2-P3-C4-C5 -178°; P3-C4-C5-S6 174°; C4-C5-S6-C7 -176°; C2-P3-N8-C9 32° | 0.31
4: C1-C2-P3-C4 -78°; C2-P3-C4-C5 -180°; P3-C4-C5-S6 175°; C4-C5-S6-C7 67°; C2-P3-N8-C9 -88° | 2.55
5: C1-C2-P3-C4 -76°; C2-P3-C4-C5 -179°; P3-C4-C5-S6 175°; C4-C5-S6-C7 67°; C2-P3-N8-C9 34° | 2.65